Distorted molecules, calculated positions (Å) and forces (kJ/mol/Å, ±0.9). Atoms in the order of the SMILES, hydrogens last

**CC[C@H]1C[C@H]1C(N)=O**

Energy above the relaxed shape: 561.3 kJ/mol

atom x y z Fx Fy Fz
C1 -0.527 1.711 1.403 127.8 -429.5 -237.3
C2 -1.484 0.514 0.570 729.7 345.8 -369.8
C3 -0.633 -0.776 0.602 -460.2 345.6 -272.1
C4 -0.986 -1.703 -0.470 142.7 446.3 -499.8
C5 0.448 -1.013 -0.305 402.1 -212.5 97.9
C6 1.135 0.020 -1.231 -94.1 -303.4 237.0
N7 2.515 0.224 -1.051 -1450.3 -712.1 732.0
O8 0.351 0.426 -2.027 39.8 243.9 -246.2
H9 -1.041 2.581 1.316 -122.3 260.3 -14.2
H10 -0.548 1.344 2.438 73.0 35.5 -24.6
H11 0.541 1.801 0.828 -246.2 -33.6 182.0
H12 -1.397 0.918 -0.639 -59.7 -111.0 330.0
H13 -2.419 0.679 0.898 -313.9 -63.7 122.9
H14 -0.628 -1.195 1.477 53.8 -210.5 483.8
H15 -1.332 -1.275 -1.540 15.0 -47.8 281.9
H16 -1.026 -2.694 -0.534 9.1 -379.5 70.0
H17 1.235 -1.702 0.193 -125.1 90.7 -76.9
H18 2.866 -0.252 -0.395 373.6 -390.1 553.6
H19 2.841 0.678 -1.609 905.4 1125.9 -1350.2

**CC(=O)C[C@H]1CC[C@H](N)C1**

Energy above the relaxed shape: 112.3 kJ/mol

atom x y z Fx Fy Fz
C1 -1.662 1.841 -2.055 -52.0 -54.5 -30.9
C2 -0.265 2.046 -1.521 -517.2 -1489.5 -521.4
O3 0.067 3.003 -1.186 566.8 1630.3 570.5
C4 0.632 0.831 -1.454 2.4 -80.8 -14.6
C5 0.155 -0.174 -0.405 6.4 -0.5 -10.4
C6 1.103 -1.386 -0.253 -2.2 -2.6 3.7
C7 1.305 -1.583 1.263 0.7 -5.1 -0.6
C8 0.185 -0.783 1.924 1.2 0.0 5.9
N9 -1.056 -1.559 1.868 -2.5 4.5 0.1
C10 0.059 0.423 1.004 -2.4 1.4 -2.2
H11 -1.624 1.384 -3.044 -7.1 -0.6 -1.3
H12 -2.210 1.157 -1.406 -5.6 -0.7 -2.8
H13 -2.180 2.794 -2.102 1.8 1.5 0.5
H14 1.637 1.177 -1.210 0.7 2.5 0.7
H15 0.657 0.348 -2.435 4.1 -5.1 2.1
H16 -0.831 -0.545 -0.687 1.1 0.5 0.6
H17 2.055 -1.202 -0.751 -0.1 1.0 -0.3
H18 0.665 -2.270 -0.712 0.3 0.5 0.0
H19 2.265 -1.172 1.576 0.5 0.3 0.3
H20 1.286 -2.633 1.558 0.1 2.6 0.3
H21 0.456 -0.487 2.944 -0.9 -0.7 -2.1
H22 -0.965 -2.404 2.416 0.4 -1.7 1.4
H23 -1.818 -1.029 2.276 2.3 -1.9 -1.5
H24 0.896 1.104 1.178 0.9 0.0 1.4
H25 -0.861 0.988 1.168 0.2 -1.0 0.5

**C[Si](C)(C)C/C(O)=C\Br**

Energy above the relaxed shape: 308.8 kJ/mol

atom x y z Fx Fy Fz
C1 -1.346 1.202 -1.939 -161.5 -546.4 307.0
Si2 -0.201 0.496 -0.614 123.0 -20.0 -263.1
C3 0.072 1.794 0.614 329.4 -120.7 237.2
C4 1.418 0.096 -1.596 143.5 508.9 509.0
C5 -0.890 -1.099 0.036 -67.0 408.2 763.0
C6 0.035 -1.733 1.134 -527.0 565.1 339.0
O7 0.946 -2.367 0.631 833.4 -592.3 -157.0
C8 0.025 -1.403 2.468 -107.0 -51.0 -95.4
Br9 -1.485 -0.487 3.247 79.2 -38.5 -15.0
H10 -1.475 0.428 -2.690 -27.3 -9.1 -8.8
H11 -2.273 1.378 -1.422 -62.7 32.0 -21.1
H12 -0.986 1.982 -2.372 210.4 492.5 -240.6
H13 0.626 2.645 0.308 20.4 84.6 -95.0
H14 0.781 1.463 1.492 -125.4 1.5 -142.6
H15 -0.766 2.113 1.120 -204.5 67.6 86.7
H16 2.277 -0.144 -0.905 -88.7 -1.9 7.2
H17 1.893 1.036 -2.007 -95.8 -54.0 5.8
H18 1.547 -0.587 -2.265 -21.9 -412.6 -416.8
H19 -0.912 -1.772 -0.652 -108.8 -398.5 -436.4
H20 -1.886 -0.775 0.655 185.6 -122.8 -192.6
H21 1.720 -2.780 1.286 -316.8 172.2 -205.2
H22 0.656 -1.997 3.119 -10.7 35.1 34.7

**Clc1ccc(/C=C/C=C\C=C\c2ccco2)cc1**

Energy above the relaxed shape: 1000.3 kJ/mol

atom x y z Fx Fy Fz
Cl1 6.696 1.571 1.794 66.4 -43.2 -2.4
C2 5.048 1.714 1.179 496.6 594.4 147.5
C3 4.308 0.681 1.274 -777.8 210.2 -275.7
C4 2.820 0.968 0.760 638.4 -1222.3 463.0
C5 2.401 2.010 0.306 -143.7 1151.9 -361.1
C6 1.113 2.354 -0.292 601.9 461.1 128.7
C7 0.165 1.584 -0.486 676.9 -1196.5 503.7
C8 -0.967 1.811 -0.814 -1688.2 453.5 -540.8
C9 -2.150 1.009 -1.017 127.4 258.4 -1.8
C10 -2.241 -0.295 -0.662 0.9 -689.6 108.3
C11 -3.324 -1.229 -0.890 -56.7 457.0 -14.1
C12 -3.419 -2.624 -0.502 399.5 805.4 -149.0
C13 -4.346 -3.428 -0.641 -996.6 -659.5 -197.2
C14 -3.994 -4.724 -0.204 706.4 263.0 188.5
C15 -2.504 -4.484 0.247 -894.8 329.7 -497.1
O16 -2.315 -3.133 -0.136 445.7 -357.0 355.0
C17 3.318 3.173 0.364 587.0 -435.3 343.0
C18 4.785 3.141 0.933 -1118.7 -945.9 -310.0
H19 4.604 -0.250 1.427 108.2 -357.3 89.9
H20 2.320 -0.008 0.699 -37.4 62.1 11.7
H21 0.939 3.398 -0.537 32.9 9.3 -4.5
H22 0.285 0.313 0.004 7.3 341.9 -164.0
H23 -1.287 2.921 -1.024 96.1 -170.8 14.9
H24 -3.072 1.461 -1.429 76.5 5.4 28.0
H25 -1.351 -0.884 -0.184 -127.3 152.5 -86.0
H26 -4.269 -0.622 -1.251 149.7 -185.7 49.2
H27 -5.384 -3.278 -1.110 184.0 27.3 89.7
H28 -4.342 -5.686 -0.268 -137.2 -164.9 -4.2
H29 -1.909 -5.094 0.732 342.5 -203.0 197.0
H30 3.079 4.071 0.099 -201.2 486.4 -166.4
H31 5.298 3.925 0.996 435.3 561.5 56.2